Reaction enthalpies from bond strengths (calculated, isolated molecules, 298.15 K, bond dissociation enthalpies in kcal/mol, ±0.5 kcal/mol)

Cc1cnc(CO)nc1 + ClCl -> Cl + OCc1ncc(CCl)cn1: ΔH -25.8 kcal/mol
  broken: H-C in Cc1cnc(CO)nc1 90.6, Cl-Cl in ClCl 57.8
  formed: H-Cl in Cl 103.0, C-Cl in OCc1ncc(CCl)cn1 71.2

Cc1cnc(Cl)nc1 + CCl -> C + Cc1cnc(Cl)nc1Cl: ΔH -7.0 kcal/mol
  broken: H-C in Cc1cnc(Cl)nc1 106.9, C-Cl in CCl 83.6
  formed: H-C in C 104.7, C-Cl in Cc1cnc(Cl)nc1Cl 92.8